**Computed reaction thermochemistry (gas phase, 298.15 K, ±2 kJ/mol)**

reaction: ΔH (kJ/mol), ΔG (kJ/mol)
ON=Cc1nnc[nH]1 + C ⇌ C=NO + Cc1nnc[nH]1: 34, 23
ON=Cc1nnco1 + ClCl ⇌ ON=Cc1nnc(Cl)o1 + Cl: -102, -100